Conformers, calculated (isolated molecules, atoms numbered as in the SMILES, hydrogens last, machine-learned potential, ±0.1 kcal/mol)

COC(=O)[C@@H]1CCCC[C@H]1C(F)(F)F:

{"conformer": "1", "shape": "C1-O2-C3-O4 2°; O2-C3-C5-C6 -113°; C9-C10-C11-F12 -59°; C3 on C5 equatorial; C11 on C10 equatorial", "delta_e_kcal_per_mol": 0.00}
{"conformer": "2", "shape": "C1-O2-C3-O4 -3°; O2-C3-C5-C6 72°; C9-C10-C11-F12 61°; C3 on C5 equatorial; C11 on C10 equatorial", "delta_e_kcal_per_mol": 0.67}
{"conformer": "3", "shape": "C1-O2-C3-O4 -1°; O2-C3-C5-C6 -87°; C9-C10-C11-F12 177°", "delta_e_kcal_per_mol": 4.24}
{"conformer": "4", "shape": "C1-O2-C3-O4 0°; O2-C3-C5-C6 -97°; C9-C10-C11-F12 -64°", "delta_e_kcal_per_mol": 4.41}

O=C(NCC(F)(F)F)OCCl:

{"conformer": "1", "shape": "O1-C2-N3-C4 5°; C2-N3-C4-C5 104°; N3-C4-C5-F6 177°; O1-C2-O9-C10 -7°; C2-O9-C10-Cl11 -86°", "delta_e_kcal_per_mol": 0.00}
{"conformer": "2", "shape": "O1-C2-N3-C4 169°; C2-N3-C4-C5 -91°; N3-C4-C5-F6 -180°; O1-C2-O9-C10 -7°; C2-O9-C10-Cl11 -86°", "delta_e_kcal_per_mol": 1.78}
{"conformer": "3", "shape": "O1-C2-N3-C4 -8°; C2-N3-C4-C5 -101°; N3-C4-C5-F6 -179°; O1-C2-O9-C10 0°; C2-O9-C10-Cl11 179°", "delta_e_kcal_per_mol": 1.85}
{"conformer": "4", "shape": "O1-C2-N3-C4 9°; C2-N3-C4-C5 98°; N3-C4-C5-F6 61°; O1-C2-O9-C10 0°; C2-O9-C10-Cl11 -173°", "delta_e_kcal_per_mol": 1.88}